Calculated reaction enthalpies from bond strengths (gas phase, 298.15 K, bond dissociation enthalpies in kJ/mol, ±2 kJ/mol):

N#CCC=CCC#N + C → CCC=CCC#N + C#N; broken C-C in N#CCC=CCC#N 444, C-H in C 438; formed C-C in CCC=CCC#N 317, C-H in C#N 528; ΔH 882 - 845 = 37 kJ/mol